Calculated geometry and vibrations of C[Si](C)(C)[C@H]1C(=O)N[C@H]1O, C6H13NO2Si (isolated molecules, Å, at the energy minimum)

23
C6H13NO2Si
H -2.58 -1.11 1.16
H 0.34 -0.43 3.10
H 1.09 0.51 -3.40
H 1.59 -0.84 1.92
C -0.56 0.08 -2.07
Si -0.42 0.06 0.81
H 3.12 -0.30 -1.11
C 0.10 1.84 0.73
H -2.80 0.40 0.27
H -0.40 2.36 -0.08
O -1.61 0.49 -2.51
C 0.52 -0.87 2.12
N 0.74 0.20 -2.51
O 2.27 -0.21 -0.68
C 1.27 -0.73 -1.52
H -0.15 2.35 1.66
H 1.18 1.93 0.57
C -2.26 -0.07 1.09
C -0.13 -0.77 -0.88
H -0.59 -1.76 -0.89
H -2.54 0.43 2.02
H 1.60 -1.67 -1.96
H 0.21 -1.92 2.16

Frequencies (harmonic, cm-1): 53, 81, 91, 131, 149, 160, 168, 176, 183, 214, 220, 242, 251, 371, 442, 491, 531, 616, 652, 686, 699, 708, 721, 759, 781, 818, 860, 874, 876, 907, 966, 1028, 1121, 1140, 1147, 1195, 1267, 1286, 1289, 1295, 1304, 1391, 1440, 1456, 1463, 1464, 1469, 1471, 1481, 1847, 3027, 3028, 3030, 3056, 3086, 3106, 3108, 3110, 3116, 3125, 3131, 3614, 3846
Zero-point energy: 5.072 eV
Entropy at 298.15 K (vibrations below 60 cm^-1 counted as 60): 472.7 J/(mol K)
Rotational constants (GHz): 1.439, 1.025, 0.758